Computed positions (Å), relaxed positions (Å), forces (kcal/mol/Å, ±0.2) and work on the way back, half of force times distance (kcal/mol), a distorted molecule. Atoms in the order of the SMILES, hydrogens last

CO/C(CP(C)C)=N/CCF

C1: at (1.890, -2.362, 0.704); relaxed (1.974, -2.347, 0.608); force (158.1, 19.9, -261.9); work (19.4)
O2: at (1.047, -1.581, 1.169); relaxed (0.948, -1.437, 0.995); force (-174.8, 194.5, -6.9); work (23.3)
C3: at (0.770, -0.390, 0.229); relaxed (0.782, -0.366, 0.190); force (7.5, -31.2, 26.2); work (-0.8)
C4: at (-0.344, 0.542, 0.448); relaxed (-0.350, 0.486, 0.685); force (-7.1, -197.8, 163.9); work (25.0)
P5: at (-1.825, 0.157, -0.317); relaxed (-1.918, 0.162, -0.253); force (-106.2, -7.6, -7.7); work (4.7)
C6: at (-3.038, 1.163, 0.851); relaxed (-3.062, 1.088, 0.844); force (-24.7, -168.2, 13.1); work (6.6)
C7: at (-2.242, -1.622, 0.347); relaxed (-2.265, -1.545, 0.325); force (-16.7, 158.3, 103.3); work (5.2)
N8: at (1.571, -0.319, -0.689); relaxed (1.517, -0.218, -0.833); force (50.1, 60.9, -89.8); work (8.2)
C9: at (1.395, 1.034, -1.727); relaxed (1.324, 0.946, -1.674); force (-48.3, -125.4, 14.2); work (7.6)
C10: at (2.500, 1.974, -1.417); relaxed (2.351, 2.006, -1.365); force (-149.0, -255.8, 261.0); work (13.8)
F11: at (1.917, 2.561, -0.012); relaxed (2.105, 2.548, -0.107); force (46.6, -27.2, -60.2); work (7.4)
H12: at (1.885, -3.017, 1.327); relaxed (1.945, -3.143, 1.343); force (10.2, -206.3, 147.6); work (14.5)
H13: at (1.941, -2.863, -0.639); relaxed (1.787, -2.733, -0.391); force (-28.0, 27.9, 82.7); work (14.2)
H14: at (2.920, -2.007, 0.622); relaxed (2.943, -1.853, 0.614); force (3.3, 13.6, 3.1); work (1.1)
H15: at (-0.083, 1.456, 0.466); relaxed (-0.097, 1.539, 0.565); force (45.7, 148.1, -1.3); work (5.8)
H16: at (-0.474, 0.130, 1.652); relaxed (-0.504, 0.282, 1.744); force (-4.8, 42.6, -56.1); work (0.7)
H17: at (-3.089, 0.723, 1.909); relaxed (-2.958, 0.784, 1.888); force (19.6, 11.4, -27.9); work (1.9)
H18: at (-2.852, 2.111, 0.910); relaxed (-2.863, 2.156, 0.761); force (26.7, 128.0, 2.3); work (2.6)
H19: at (-4.080, 0.965, 0.576); relaxed (-4.088, 0.912, 0.523); force (6.1, 7.5, -15.6); work (0.2)
H20: at (-1.665, -2.102, -0.238); relaxed (-1.547, -2.235, -0.114); force (107.5, -101.8, -65.7); work (9.0)
H21: at (-3.175, -1.769, 0.024); relaxed (-3.262, -1.832, -0.008); force (-88.1, -13.0, -23.3); work (4.6)
H22: at (-2.217, -1.502, 1.459); relaxed (-2.210, -1.624, 1.412); force (13.9, -22.7, -24.8); work (2.0)
H23: at (1.261, 0.450, -2.680); relaxed (1.472, 0.642, -2.711); force (42.1, 17.3, 6.8); work (6.0)
H24: at (0.296, 1.252, -1.743); relaxed (0.324, 1.380, -1.606); force (25.5, 29.7, 23.7); work (3.9)
H25: at (3.371, 1.561, -1.346); relaxed (3.354, 1.581, -1.347); force (116.5, -51.1, 25.8); work (-1.5)
H26: at (2.397, 2.662, -1.883); relaxed (2.299, 2.820, -2.088); force (-31.5, 348.3, -232.4); work (52.9)

Sum of the work: 238.0 kcal/mol. Energy above the relaxed shape: 237.4 kcal/mol